**Computed tautomers (gas phase, 298.15 K, ±0.4 kcal/mol)**

tautomer A: tautomer B | ΔH (A to B) (kcal/mol) | ΔG (A to B) (kcal/mol)
- COc1ccnc(N)n1: COc1cc[nH]c(=N)n1 | 14.0 | 14.0
- COc1ccnc(N)n1: COc1ccnc(=N)[nH]1 | 21.5 | 21.4